Bond dissociation enthalpies (calculated, gas phase, 298.15 K, ±0.02 eV):

**O=C1CC(F)CN1C1CC1**

bond,radicals formed,bond dissociation enthalpy (eV)
C-H,O=C1CC(F)[CH]N1C1CC1 + [H],3.988
C-H,O=C1[CH]C(F)CN1C1CC1 + [H],4.241
C-H,O=C1C[C](F)CN1C1CC1 + [H],4.352
C-H,O=C1CC(F)CN1[C]1CC1 + [H],4.399
C-N,O=C1CC(F)C[N]1 + [CH]1CC1,4.490
C-H,O=C1CC(F)CN1C1[CH]C1 + [H],4.745
C-F,O=C1C[CH]CN1C1CC1 + [F],4.884

**O=C1CC(F)CN1Cl**

bond,radicals formed,bond dissociation enthalpy (eV)
Cl-N,O=C1CC(F)C[N]1 + [Cl],2.745
C-H,O=C1CC(F)[CH]N1Cl + [H],4.062
C-H,O=C1[CH]C(F)CN1Cl + [H],4.241
C-H,O=C1C[C](F)CN1Cl + [H],4.352
C-F,O=C1C[CH]CN1Cl + [F],4.855

**O=C1CC(F)CN1[N+](=O)[O-]**

bond,radicals formed,bond dissociation enthalpy (eV)
N-N,O=C1CC(F)C[N]1 + O=[N+][O-],1.987
C-H,O=C1CC(F)[CH]N1[N+](=O)[O-] + [H],4.142
C-H,O=C1[CH]C(F)CN1[N+](=O)[O-] + [H],4.241
C-H,O=C1C[C](F)CN1[N+](=O)[O-] + [H],4.379
C-F,O=C1C[CH]CN1[N+](=O)[O-] + [F],4.845